Calculated effects of one substituent (gas phase, 298.15 K, machine-learned potential, ±2 kJ/mol)

Bond dissociation enthalpy

substituent	molecule	product	bond dissociation enthalpy (kJ/mol)
fluoro	CC(=O)c1ccc2ccc(F)cc2n1	CC(=O)c1ccc2c[c]c(F)cc2n1 + [H]	483.2
dimethylamino	CC(=O)c1ccc2ccc(N(C)C)cc2n1	CC(=O)c1ccc2c[c]c(N(C)C)cc2n1 + [H]	464.7
methoxy	COc1ccc2ccc(C(C)=O)nc2c1	COc1[c]cc2ccc(C(C)=O)nc2c1 + [H]	479.5
ethynyl	C#Cc1ccc2ccc(C(C)=O)nc2c1	C#Cc1[c]cc2ccc(C(C)=O)nc2c1 + [H]	478.4
tert-butyl	CC(=O)c1ccc2ccc(C(C)(C)C)cc2n1	CC(=O)c1ccc2c[c]c(C(C)(C)C)cc2n1 + [H]	466.9

substituent	molecule	product	bond dissociation enthalpy (kJ/mol)
benzyl	c1ccc(Cc2ccccc2)cc1	[c]1cccc(Cc2ccccc2)c1 + [H]	470.3
amino	Nc1ccccc1	Nc1c[c]ccc1 + [H]	470.3
nitro	O=[N+]([O-])c1ccccc1	O=[N+]([O-])c1c[c]ccc1 + [H]	475.0
methoxy	COc1ccccc1	COc1c[c]ccc1 + [H]	470.1
aminomethyl	NCc1ccccc1	NCc1c[c]ccc1 + [H]	470.5

Oxime formation with NO

substituent	molecule	product	reaction enthalpy (kJ/mol)
H	CC(=O)c1ccc(C(F)(F)F)cc1	CC(=NO)c1ccc(C(F)(F)F)cc1 + O	-44.6
acetoxy	CC(=O)OCC(=O)c1ccc(C(F)(F)F)cc1	CC(=O)OCC(=NO)c1ccc(C(F)(F)F)cc1 + O	-44.3
trifluoromethyl	O=C(CC(F)(F)F)c1ccc(C(F)(F)F)cc1	ON=C(CC(F)(F)F)c1ccc(C(F)(F)F)cc1 + O	-50.5
2-furyl	O=C(Cc1ccco1)c1ccc(C(F)(F)F)cc1	ON=C(Cc1ccco1)c1ccc(C(F)(F)F)cc1 + O	-46.1
dimethylamino	CN(C)CC(=O)c1ccc(C(F)(F)F)cc1	CN(C)CC(=NO)c1ccc(C(F)(F)F)cc1 + O	-46.6